## Computed conformers of CC(C)(C)[C@@H]1CC[C@H](C(F)(F)F)C[C@](CN)(S(N)(=O)=O)C1 (isolated molecules, atoms numbered as in the SMILES, hydrogens last, machine-learned potential, ±0.1 kcal/mol)

conformer,shape,relative energy (kcal/mol)
1,C1-C2-C5-C6 -62°; C7-C8-C9-F10 -69°; C13-C14-C15-N16 -41°; C14-C15-N16-H41 -56°; C13-C14-S17-N18 -58°; hydrogen bond N16-H···O20 2.29 Å,0.00
2,C1-C2-C5-C6 -166°; C7-C8-C9-F10 179°; C13-C14-C15-N16 174°; C14-C15-N16-H41 -66°; C13-C14-S17-N18 54°; hydrogen bond N16-H···O20 2.19 Å,0.04
3,C1-C2-C5-C6 179°; C7-C8-C9-F10 173°; C13-C14-C15-N16 -33°; C14-C15-N16-H41 -69°; C13-C14-S17-N18 65°,1.15
4,C1-C2-C5-C6 55°; C7-C8-C9-F10 60°; C13-C14-C15-N16 -38°; C14-C15-N16-H41 176°; C13-C14-S17-N18 -179°; hydrogen bond N16-H···O20 2.19 Å,1.68
5,C1-C2-C5-C6 -66°; C7-C8-C9-F10 -180°; C13-C14-C15-N16 -37°; C14-C15-N16-H41 -66°; C13-C14-S17-N18 60°,2.18